Enthalpies of isomers, computed (gas phase, 298.15 K)

**C16H22O (±1.1 kJ/mol)**

isomer	ΔH relative to the lowest isomer listed (kJ/mol)
c1ccc(O[C@@H]2CCCC[C@@H]3CCC[C@H]32)cc1	0
c1ccc(O[C@@H]2CCCC[C@H]3CCC[C@H]32)cc1	5
c1ccc(O[C@@H]2CCCC[C@@H]3CCC[C@@H]32)cc1	4
c1ccc(O[C@@H]2CCCC[C@H]3CCC[C@@H]32)cc1	5

**C11H14F2N4O3S (±1.3 kJ/mol)**

isomer	ΔH relative to the lowest isomer listed (kJ/mol)
C[C@@H]1CC[C@](S)(N(C(=O)c2nc(/C=N/O)c[nH]2)C(F)F)O1	9
C[C@@H]1CC[C@@](S)(N(C(=O)c2nc(/C=N\O)c[nH]2)C(F)F)O1	0
C[C@@H]1CC[C@@](S)(N(C(=O)c2nc(/C=N/O)c[nH]2)C(F)F)O1	15
C[C@@H]1CC[C@](S)(N(C(=O)c2nc(/C=N\O)c[nH]2)C(F)F)O1	4

**C11H14N4O2 (±1.1 kJ/mol)**

isomer	ΔH relative to the lowest isomer listed (kJ/mol)
C=Cc1ccc(/C(=N/OC(=C)O)NNC)cn1	0
C=Cc1ccc(/C(=N\OC(=C)O)NNC)cn1	14

**C9H9F3N6O3S2 (±1.4 kJ/mol)**

isomer	ΔH relative to the lowest isomer listed (kJ/mol)
Nc1cc(C(=O)O)nn1[C@@H](Sc1cnsn1)[C@@H](N)OC(F)(F)F	0
Nc1cc(C(=O)O)nn1[C@@H](Sc1cnsn1)[C@H](N)OC(F)(F)F	1

**C14H20N2OS (±1.2 kJ/mol)**

isomer	ΔH relative to the lowest isomer listed (kJ/mol)
c1cnc2c(n1)CCCC[C@@H]2SC[C@H]1CCOC1	1
c1cnc2c(n1)CCCC[C@@H]2SC[C@@H]1CCOC1	0

**C13H20N2O2 (±3 kJ/mol)**

isomer	ΔH relative to the lowest isomer listed (kJ/mol)
CO[C@@](O)(c1ccc[nH]1)[C@@H]1C[C@H]2CC[C@H]2CN1	116
C[C@@H](CN(C)C)OC(=O)Cc1ccc(N)cc1	0

**C8H10F3NO2 (±3 kJ/mol)**

isomer	ΔH relative to the lowest isomer listed (kJ/mol)
CC(=O)N/C=C(\OC(F)(F)F)C1CC1	162
C=C(CO/C=C/C(F)(F)F)NC(C)=O	170
C[C@@H](CC(F)(F)F)OC(=O)CCC#N	44
NC(=O)[C@@H]1CC[C@H](C(=O)C(F)(F)F)C1	43
NC(=O)[C@@H]1CCC(=O)[C@@H](C(F)(F)F)C1	0
C=C[C@@H](NC(C)=O)O/C=C/C(F)(F)F	168

**C14H20N2O2S2 (±1.3 kJ/mol)**

isomer	ΔH relative to the lowest isomer listed (kJ/mol)
COC(=O)[C@@H]1Cc2cc(CS)ccc2S[C@H]1N(C)CN	0
COC(=O)[C@@H]1Cc2cc(CS)ccc2S[C@@H]1N(C)CN	6